# Conformers of FC/N=C/CBr, calculated (isolated molecules, atoms numbered as in the SMILES, hydrogens last, from a machine-learned potential, ±0.004 eV)

conformer: shape | energy above the lowest (eV)
1: F1-C2-N3-C4 -1°; N3-C4-C5-Br6 118° | 0.000
2: F1-C2-N3-C4 134°; N3-C4-C5-Br6 -118° | 0.142